# Molecules in contact (calculated, isolated molecules, best geometry found, against the relaxed molecules far apart, ±0.004 eV)

pair	interaction energy (eV)	closest contact
N=C/C=C/N with methylamine (CN)	-0.273	H···N 2.04 Å